## Computed acidities (gas phase, 298.15 K, ±0.5 kcal/mol)

### NCCC#CCC(=O)O

| ion formed | atom | deprotonation enthalpy (kcal/mol) |
| --- | --- | --- |
| NCCC#CCC(=O)[O-] | O | 337.0 |
| NCCC#C[CH-]C(=O)O | C | 350.6 |

### O=C(O)CC1C=CCC1

| ion formed | atom | deprotonation enthalpy (kcal/mol) |
| --- | --- | --- |
| O=C([O-])CC1C=CCC1 | O | 344.3 |
| O=C(O)[CH-]C1C=CCC1 | C | 366.6 |

### CCCNCC#N

| ion formed | atom | deprotonation enthalpy (kcal/mol) |
| --- | --- | --- |
| CCCN[CH-]C#N | C | 373.5 |
| CCC[N-]CC#N | N | 374.0 |

### CP(C)C(CN)CBr

| ion formed | atom | deprotonation enthalpy (kcal/mol) |
| --- | --- | --- |
| CP(C)C(C[NH-])CBr | N | 382.9 |

### N#CCC(=S)B(O)O

| ion formed | atom | deprotonation enthalpy (kcal/mol) |
| --- | --- | --- |
| N#C[CH-]C(=S)B(O)O | C | 312.5 |
| N#CCC(=S)B([O-])O | O | 340.3 |

### C=CCC(C)=O

| ion formed | atom | deprotonation enthalpy (kcal/mol) |
| --- | --- | --- |
| C=C[CH-]C(C)=O | C | 352.7 |
| C=CCC([CH2-])=O | C | 365.0 |

### CCNC(=O)CCl

| ion formed | atom | deprotonation enthalpy (kcal/mol) |
| --- | --- | --- |
| CC[N-]C(=O)CCl | N | 355.1 |
| CCNC(=O)[CH-]Cl | C | 368.1 |